# Reaction energies (calculated, isolated molecules, 298.15 K, ±0.019 to 0.04 eV)

reaction: type | reaction enthalpy (eV)
[SiH3]N1C=CCC1 + Br (hydrogen bromide) → [SiH3]N1CCCC1Br: addition of hydrogen bromide to the C=C bond | -0.836
[SiH3]N1C=CCC1 + [H][H] (hydrogen) → [SiH3]N1CCCC1: hydrogenation of the C=C bond | -1.017
CN(C)c1ccc2nc(C(C)(C)C)[nH]c2c1 + O[N+](=O)[O-] (nitric acid) → CN(C)c1ccc2nc(C(C)(C)C)[nH]c2c1[N+](=O)[O-] + O (water): nitration of the aromatic ring with nitric acid | -1.268
CN(C)c1ccc2nc(C(C)(C)C)[nH]c2c1 + ClCl (chlorine) → CN(C)c1cc(Cl)c2nc(C(C)(C)C)[nH]c2c1 + Cl (hydrogen chloride): chlorination of the aromatic ring | -1.248
NC(C(=O)O)C(=O)OCBr + C (methane) → CC(N)C(=O)OCBr + O=CO (formic acid): exchange of groups with methane | 0.234
NC(C(=O)O)C(=O)OCBr → NCC(=O)OCBr + O=C=O (carbon dioxide): loss of carbon dioxide | -0.366
O=C(OCCc1ccccc1)c1cccc(O)c1 + ClCl (chlorine) → O=C(OCCc1ccccc1)c1cccc(O)c1Cl + Cl (hydrogen chloride): chlorination of the aromatic ring | -1.124
O=C(OCCc1ccccc1)c1cccc(O)c1 + C (methane) → CCc1ccccc1 (ethylbenzene) + COC(=O)c1cccc(O)c1: exchange of groups with methane | 0.256
CC(C)c1ccc(C=O)s1 + OO (hydrogen peroxide) → CC(C)c1ccc(C(=O)O)s1 + O (water): oxidation of the C(=O)-H group with hydrogen peroxide | -3.737
CC(C)c1ccc(C=O)s1 + NO (hydroxylamine) → CC(C)c1ccc(C=NO)s1 + O (water): oxime formation | -0.517
FC(F)(F)c1cccc2ccc(Br)cc12 + O[N+](=O)[O-] (nitric acid) → O=[N+]([O-])c1cc(C(F)(F)F)c2cc(Br)ccc2c1 + O (water): nitration of the aromatic ring with nitric acid | -1.239
FC(F)(F)c1cccc2ccc(Br)cc12 + ClCl (chlorine) → FC(F)(F)c1c(Cl)ccc2ccc(Br)cc12 + Cl (hydrogen chloride): chlorination of the aromatic ring | -0.944